**Calculated electron affinities of radicals (isolated molecules, 298.15 K, ±2 kJ/mol)**

radical: anion, electron affinity (kJ/mol)
COC(=O)[CH]C(C)CS: COC(=O)[CH-]C(C)CS, 184
COC(=O)CC(C)C[S]: COC(=O)CC(C)C[S-], 214